Computed geometry of Clc1ncns1, C2HClN2S (isolated molecules, Å, at the energy minimum):

7
C2HClN2S
H 0.773 1.885 -0.817
N -0.221 0.692 0.626
S 0.089 -1.472 -0.633
C -0.487 -0.578 0.708
Cl -1.318 -1.296 2.005
N 0.711 -0.121 -1.341
C 0.454 0.891 -0.546

Rotational constants (GHz): 5.933, 1.948, 1.467